Acidities, calculated (isolated molecules, 298.15 K, ±0.5 kcal/mol)

**Cc1cscc1CN**

ion formed	atom	deprotonation enthalpy (kcal/mol)
Cc1cscc1C[NH-]	N	389.0

**N#CC1COCC1C(F)(F)[N+](=O)[O-]**

ion formed	atom	deprotonation enthalpy (kcal/mol)
N#C[C-]1COCC1C(F)(F)[N+](=O)[O-]	C	350.2

**CC(=O)OC=CCOC(C)=O**

ion formed	atom	deprotonation enthalpy (kcal/mol)
[CH2-]C(=O)OC=CCOC(C)=O	C	357.9
[CH2-]C(=O)OCC=COC(C)=O	C	368.4